## Bond dissociation enthalpy by substituent, calculated (isolated molecules, 298.15 K, ±0.02 eV)

substituent: molecule | product | bond dissociation enthalpy (eV)
isopropyl: CC(C)CC(O)(O)C(N)=O | CC(C)C[C](O)C(N)=O + [OH] | 3.765
isopropenyl: C=C(C)CC(O)(O)C(N)=O | C=C(C)C[C](O)C(N)=O + [OH] | 3.802
methylthio: CSCC(O)(O)C(N)=O | CSC[C](O)C(N)=O + [OH] | 3.823
4-chlorophenyl: NC(=O)C(O)(O)Cc1ccc(Cl)cc1 | NC(=O)[C](O)Cc1ccc(Cl)cc1 + [OH] | 3.853
methoxycarbonyl: COC(=O)CC(O)(O)C(N)=O | COC(=O)C[C](O)C(N)=O + [OH] | 3.866

isopropyl: CC(C)c1nccc(C#N)n1 | CC(C)c1n[c]cc(C#N)n1 + [H] | 4.632
amino: N#Cc1ccnc(N)n1 | N#Cc1c[c]nc(N)n1 + [H] | 4.649
H: N#Cc1ccncn1 | N#Cc1c[c]ncn1 + [H] | 4.669
acetamido: CC(=O)Nc1nccc(C#N)n1 | CC(=O)Nc1n[c]cc(C#N)n1 + [H] | 4.669
hydroxy: N#Cc1ccnc(O)n1 | N#Cc1c[c]nc(O)n1 + [H] | 4.677

phenyl: CC(CO)Cc1ccccc1 | C[CH]CO + [CH2]c1ccccc1 | 3.340
ethynyl: C#CCC(C)CO | C#C[CH2] + C[CH]CO | 3.399
acetyl: CC(=O)CC(C)CO | [CH2]C(C)=O + C[CH]CO | 3.667
tert-butyl: CC(CO)CC(C)(C)C | C[CH]CO + [CH2]C(C)(C)C | 3.735
isopropyl: CC(C)CC(C)CO | [CH2]C(C)C + C[CH]CO | 3.798